**Reaction enthalpies from bond strengths (computed, gas phase, 298.15 K, bond dissociation enthalpies in kJ/mol, machine-learned potential, ±2 kJ/mol)**

N#CCOC(=O)c1cccc(O)c1 + hydrogen sulfide, S → N#CCS + O=C(O)c1cccc(O)c1; broken C-O in N#CCOC(=O)c1cccc(O)c1 321, S-H in hydrogen sulfide, S 380; formed C-S in N#CCS 269, O-H in O=C(O)c1cccc(O)c1 459; ΔH 701 - 728 = -27 kJ/mol